Computed heats of reaction (isolated molecules, 298.15 K, ±0.6 to 1.2 kcal/mol):

reaction	heat of reaction (kcal/mol)
O=[N+]([O-])CCCCCCl + O (water) = O=[N+]([O-])CCCCCO + Cl (hydrogen chloride)	6.2
O=[N+]([O-])CCCCCCl + ClCl (chlorine) = O=[N+]([O-])CCCCC(Cl)Cl + Cl (hydrogen chloride)	-27.3
O=[N+]([O-])CCCCCCl + ClCl (chlorine) = O=[N+]([O-])CCC(Cl)CCCl + Cl (hydrogen chloride)	-30.6
O=[N+]([O-])CCCCCCl = C=CCCC[N+](=O)[O-] + Cl (hydrogen chloride)	14.3
CCC(O)C(=O)OC[N+](=O)[O-] = CCC(=O)C(=O)OC[N+](=O)[O-] + [H][H] (hydrogen)	21.9
CCC(O)C(=O)OC[N+](=O)[O-] + O (water) = CCC(O)C(=O)O + O=[N+]([O-])CO	-0.4
CCC(O)C(=O)OC[N+](=O)[O-] + ClCl (chlorine) = CCC(O)(Cl)C(=O)OC[N+](=O)[O-] + Cl (hydrogen chloride)	-31.6
CCC(O)C(=O)OC[N+](=O)[O-] = CC=CC(=O)OC[N+](=O)[O-] + O (water)	7.5
c1ccc2c(CSc3ccc4cnncc4c3)c[nH]c2c1 + O[N+](=O)[O-] (nitric acid) = O=[N+]([O-])c1nncc2ccc(SCc3c[nH]c4ccccc34)cc12 + O (water)	-27.2
c1ccc2c(CSc3ccc4cnncc4c3)c[nH]c2c1 + ClCl (chlorine) = Clc1cc(SCc2c[nH]c3ccccc23)cc2cnncc12 + Cl (hydrogen chloride)	-28.3
c1ccc2c(CSc3ccc4cnncc4c3)c[nH]c2c1 + O[N+](=O)[O-] (nitric acid) = O=[N+]([O-])c1[nH]c2ccccc2c1CSc1ccc2cnncc2c1 + O (water)	-30.6
c1ccc2c(CSc3ccc4cnncc4c3)c[nH]c2c1 + C (methane) = CSc1ccc2cnncc2c1 + Cc1c[nH]c2ccccc12	4.6
CN(C)c1nc(S)cc(Cc2ccccc2)n1 + ClCl (chlorine) = CN(C)c1nc(S)cc(C(Cl)c2ccccc2)n1 + Cl (hydrogen chloride)	-27.4
CN(C)c1nc(S)cc(Cc2ccccc2)n1 + C (methane) = Cc1cc(S)nc(N(C)C)n1 + Cc1ccccc1 (toluene)	2.6
CN(C)c1nc(S)cc(Cc2ccccc2)n1 + ClCl (chlorine) = CN(C)c1nc(S)c(Cl)c(Cc2ccccc2)n1 + Cl (hydrogen chloride)	-27.6
CN(C)c1nc(S)cc(Cc2ccccc2)n1 + ClCl (chlorine) = CN(C)c1nc(S)cc(Cc2ccc(Cl)cc2)n1 + Cl (hydrogen chloride)	-29.3
CC(C)(C)C1CCN(O)CC1 + ClCl (chlorine) = CC(C)(CCl)C1CCN(O)CC1 + Cl (hydrogen chloride)	-29.2
CC(C)(C)C1CCN(O)CC1 + ClCl (chlorine) = CC(C)(C)C1CCN(O)C(Cl)C1 + Cl (hydrogen chloride)	-31.9
CC(C)(C)C1CCN(O)CC1 + C (methane) = CC (ethane) + CC(C)C1CCN(O)CC1	3.8
C[Si](C)(C)CC#Cc1cncnn1 + ClCl (chlorine) = C[Si](C)(CCl)CC#Cc1cncnn1 + Cl (hydrogen chloride)	-25.3
C[Si](C)(C)CC#Cc1cncnn1 + C (methane) = C#Cc1cncnn1 + CC[Si](C)(C)C	12.5
C[Si](C)(C)CC#Cc1cncnn1 + O[N+](=O)[O-] (nitric acid) = C[Si](C)(C)CC#Cc1nncnc1[N+](=O)[O-] + O (water)	-23.5
C[Si](C)(C)CC#Cc1cncnn1 + [H][H] (hydrogen) = C[Si](C)(C)CC=Cc1cncnn1	-41.1
O=C(O)CC=CCBr + ClCl (chlorine) = O=C(O)CC=CC(Cl)Br + Cl (hydrogen chloride)	-25.6
O=C(O)CC=CCBr + O (water) = O=C(O)CCC(O)CBr	-13.3
O=C(O)CC=CCBr + N (ammonia) = NCC=CCC(=O)O + Br (hydrogen bromide)	4.3
O=C(O)CC=CCBr + C (methane) = C=CCC(=O)O + CCBr (bromoethane)	4.5
C=CCSCOC(C)=O + ClCl (chlorine) = C=CC(Cl)SCOC(C)=O + Cl (hydrogen chloride)	-27.8
C=CCSCOC(C)=O + Br (hydrogen bromide) = CC(=O)OCSCCCBr	-16.5
C=CCSCOC(C)=O + BrBr (bromine) = CC(=O)OCSCC(Br)CBr	-29.0
C=CCSCOC(C)=O + ClCl (chlorine) = C=CCSC(Cl)OC(C)=O + Cl (hydrogen chloride)	-27.6